Computed conformers of COc1cnc(OC)nn1 (gas phase, atoms numbered as in the SMILES, hydrogens last, machine-learned potential, ±0.1 kcal/mol)

{"conformer": "1", "shape": "C1-O2-C3-C4 180°; N5-C6-O7-C8 -180°", "energy_above_the_lowest_kcal_per_mol": 0.00}
{"conformer": "2", "shape": "C1-O2-C3-C4 -180°; N5-C6-O7-C8 -1°", "energy_above_the_lowest_kcal_per_mol": 1.87}
{"conformer": "3", "shape": "C1-O2-C3-C4 -1°; N5-C6-O7-C8 180°", "energy_above_the_lowest_kcal_per_mol": 5.43}
{"conformer": "4", "shape": "C1-O2-C3-C4 0°; N5-C6-O7-C8 0°", "energy_above_the_lowest_kcal_per_mol": 6.60}